Conformers, calculated (gas phase, atoms numbered as in the SMILES, hydrogens last, ±0.1 kcal/mol)

C#C[C@H]1C(=O)NC(=O)[C@H]1C(F)(F)F:

| conformer | shape | ΔE (kcal/mol) |
| --- | --- | --- |
| 1 | C7-C9-C10-F11 64° | 0.00 |
| 2 | C7-C9-C10-F11 172° | 0.09 |

O=C(O)[C@H]1Cc2nnccc2N[C@H]1NC[C@H]1CCCCCO1:

| conformer | shape | ΔE (kcal/mol) |
| --- | --- | --- |
| 1 | O1-C2-O3-H23 1°; O1-C2-C4-C5 -121°; N12-C13-N14-C15 -51°; C13-N14-C15-C16 -57°; N14-C15-C16-C17 -50°; hydrogen bond N12-H···O22 2.13 Å; hydrogen bond N14-H···O1 2.23 Å | 0.00 |
| 2 | O1-C2-O3-H23 -2°; O1-C2-C4-C5 -40°; N12-C13-N14-C15 -79°; C13-N14-C15-C16 -56°; N14-C15-C16-C17 -167°; hydrogen bond N14-H···O1 2.23 Å | 2.48 |
| 3 | O1-C2-O3-H23 -1°; O1-C2-C4-C5 -6°; N12-C13-N14-C15 -166°; C13-N14-C15-C16 176°; N14-C15-C16-C17 -59° | 2.72 |
| 4 | O1-C2-O3-H23 2°; O1-C2-C4-C5 -124°; N12-C13-N14-C15 -166°; C13-N14-C15-C16 170°; N14-C15-C16-C17 59°; hydrogen bond N14-H···O1 2.14 Å | 3.27 |
| 5 | O1-C2-O3-H23 178°; O1-C2-C4-C5 -128°; N12-C13-N14-C15 -51°; C13-N14-C15-C16 -57°; N14-C15-C16-C17 -50°; hydrogen bond N12-H···O22 2.13 Å; hydrogen bond N14-H···O1 2.25 Å | 3.99 |

O=C(O)[C@H]1Cc2nnccc2N[C@@H]1NC[C@@H]1CCCCCO1:

| conformer | shape | ΔE (kcal/mol) |
| --- | --- | --- |
| 1 | O1-C2-O3-H23 1°; O1-C2-C4-C5 -83°; N12-C13-N14-C15 -75°; C13-N14-C15-C16 179°; N14-C15-C16-C17 179° | 0.00 |
| 2 | O1-C2-O3-H23 1°; O1-C2-C4-C5 113°; N12-C13-N14-C15 80°; C13-N14-C15-C16 -95°; N14-C15-C16-C17 -175°; hydrogen bond N12-H···O22 1.93 Å | 0.42 |
| 3 | O1-C2-O3-H23 -1°; O1-C2-C4-C5 114°; N12-C13-N14-C15 -74°; C13-N14-C15-C16 163°; N14-C15-C16-C17 -69° | 1.71 |
| 4 | O1-C2-O3-H23 -1°; O1-C2-C4-C5 -62°; N12-C13-N14-C15 74°; C13-N14-C15-C16 -177°; N14-C15-C16-C17 -177° | 1.78 |
| 5 | O1-C2-O3-H23 -1°; O1-C2-C4-C5 -54°; N12-C13-N14-C15 47°; C13-N14-C15-C16 66°; N14-C15-C16-C17 55° | 3.07 |

C=CO[C@H](Br)/C=C/C(=O)OC:

| conformer | shape | ΔE (kcal/mol) |
| --- | --- | --- |
| 1 | C1-C2-O3-C4 6°; C2-O3-C4-Br5 -77°; O3-C4-C6-C7 2°; C6-C7-C8-O9 2°; C7-C8-O10-C11 -179° | 0.00 |
| 2 | C1-C2-O3-C4 6°; C2-O3-C4-Br5 -77°; O3-C4-C6-C7 1°; C6-C7-C8-O9 180°; C7-C8-O10-C11 180° | 0.60 |
| 3 | C1-C2-O3-C4 -169°; C2-O3-C4-Br5 -72°; O3-C4-C6-C7 4°; C6-C7-C8-O9 1°; C7-C8-O10-C11 179° | 0.78 |
| 4 | C1-C2-O3-C4 175°; C2-O3-C4-Br5 -72°; O3-C4-C6-C7 2°; C6-C7-C8-O9 -179°; C7-C8-O10-C11 -180° | 1.33 |
| 5 | C1-C2-O3-C4 170°; C2-O3-C4-Br5 -72°; O3-C4-C6-C7 -133°; C6-C7-C8-O9 1°; C7-C8-O10-C11 -180° | 1.40 |

C=CO[C@H](Br)/C=C\C(=O)OC:

| conformer | shape | ΔE (kcal/mol) |
| --- | --- | --- |
| 1 | C1-C2-O3-C4 4°; C2-O3-C4-Br5 -79°; O3-C4-C6-C7 -144°; C6-C7-C8-O9 -1°; C7-C8-O10-C11 180° | 0.00 |
| 2 | C1-C2-O3-C4 173°; C2-O3-C4-Br5 -74°; O3-C4-C6-C7 -144°; C6-C7-C8-O9 1°; C7-C8-O10-C11 180° | 0.72 |
| 3 | C1-C2-O3-C4 6°; C2-O3-C4-Br5 -78°; O3-C4-C6-C7 -144°; C6-C7-C8-O9 177°; C7-C8-O10-C11 -179° | 1.68 |
| 4 | C1-C2-O3-C4 175°; C2-O3-C4-Br5 -73°; O3-C4-C6-C7 -146°; C6-C7-C8-O9 176°; C7-C8-O10-C11 -178° | 2.49 |
| 5 | C1-C2-O3-C4 -2°; C2-O3-C4-Br5 -156°; O3-C4-C6-C7 -135°; C6-C7-C8-O9 5°; C7-C8-O10-C11 180° | 2.53 |

CS(=O)(=O)[C@H](N)C(=O)NCCc1ccccc1:

| conformer | shape | ΔE (kcal/mol) |
| --- | --- | --- |
| 1 | C1-S2-C5-N6 75°; S2-C5-N6-H22 31°; S2-C5-C7-O8 118°; C5-C7-N9-C10 179°; C7-N9-C10-C11 -63°; hydrogen bond N9-H···O4 2.17 Å | 0.00 |
| 2 | C1-S2-C5-N6 -55°; S2-C5-N6-H22 161°; S2-C5-C7-O8 129°; C5-C7-N9-C10 180°; C7-N9-C10-C11 -80°; hydrogen bond N9-H···O3 2.07 Å | 0.29 |
| 3 | C1-S2-C5-N6 -52°; S2-C5-N6-H22 146°; S2-C5-C7-O8 124°; C5-C7-N9-C10 173°; C7-N9-C10-C11 -76°; hydrogen bond N9-H···O4 2.09 Å | 1.44 |
| 4 | C1-S2-C5-N6 -57°; S2-C5-N6-H22 -73°; S2-C5-C7-O8 136°; C5-C7-N9-C10 -176°; C7-N9-C10-C11 75°; hydrogen bond N9-H···O3 2.03 Å | 1.58 |
| 5 | C1-S2-C5-N6 -55°; S2-C5-N6-H22 -80°; S2-C5-C7-O8 131°; C5-C7-N9-C10 179°; C7-N9-C10-C11 80°; hydrogen bond N9-H···O3 2.05 Å | 1.99 |